# Computed reaction enthalpies from bond strengths (gas phase, 298.15 K, bond dissociation enthalpies in kJ/mol, machine-learned potential, ±2 kJ/mol)

N#CCOC(=O)NCCN + O (water) -> N#CCOC(=O)NCCO + N (ammonia); broken C-N in N#CCOC(=O)NCCN 369.5, O-H in O (water) 496.4; formed C-O in N#CCOC(=O)NCCO 402.8, N-H in N (ammonia) 448.6; ΔH 865.9 - 851.4 = 14.5 kJ/mol